Tautomeric equilibria, calculated (gas phase, 298.15 K, machine-learned potential, ±0.02 eV):

{"tautomer_a": "O=C(NC=C(O)O)NCC1CC1", "tautomer_b": "O=C(O)CNC(=O)NCC1CC1", "delta_h_a_to_b_ev": -0.867, "delta_g_a_to_b_ev": -0.876, "b_at_equilibrium": ">99"}
{"tautomer_a": "O=C(O)CN=C(O)NCC1CC1", "tautomer_b": "O=C(O)CNC(=O)NCC1CC1", "delta_h_a_to_b_ev": -0.623, "delta_g_a_to_b_ev": -0.643, "b_at_equilibrium": ">99"}
{"tautomer_a": "OC(O)=CN=C(O)NCC1CC1", "tautomer_b": "O=C(O)CNC(=O)NCC1CC1", "delta_h_a_to_b_ev": -1.522, "delta_g_a_to_b_ev": -1.498, "b_at_equilibrium": ">99"}
{"tautomer_a": "OC(O)=CNC(O)=NCC1CC1", "tautomer_b": "O=C(O)CNC(=O)NCC1CC1", "delta_h_a_to_b_ev": -1.519, "delta_g_a_to_b_ev": -1.562, "b_at_equilibrium": ">99"}